A relaxed molecule: computed positions (Å); atoms in no particular order

atom x y z
H1 -1.47 -1.79 -1.01
H2 0.88 -1.30 -1.88
H3 2.52 -2.78 -0.89
C4 0.04 2.24 0.50
H5 1.13 0.48 -0.08
C6 -0.67 -1.51 -0.32
O7 -3.19 -0.49 0.32
H8 1.07 4.06 0.79
C9 -0.88 -0.07 0.06
H10 -0.91 2.67 0.74
C11 1.13 3.02 0.52
C12 0.13 0.83 0.14
H13 2.11 2.62 0.28
H14 -0.81 -2.13 0.57
C15 1.58 -2.60 -0.40
C16 0.67 -1.79 -0.93
H17 1.40 -3.10 0.54
C18 -2.27 0.30 0.37
H19 -2.46 1.35 0.67

Bonds of each atom but hydrogen, with their lengths:
C4: H10 1.07, C11 1.34, C12 1.46
C6: H1 1.09, C9 1.50, H14 1.09, C16 1.50
O7: C18 1.21
C9: C6 1.50, C12 1.36, C18 1.47
C11: C4 1.34, H8 1.08, H13 1.09
C12: C4 1.46, H5 1.08, C9 1.36
C15: H3 1.08, C16 1.33, H17 1.08
C16: H2 1.09, C6 1.50, C15 1.33
C18: O7 1.21, C9 1.47, H19 1.11

Double bonds: C4=C11, O7=C18, C9=C12, C15=C16

SMILES: C=C/C=C(\C=O)CC=C

Atoms in the order of the SMILES: C11, C4, C12, C9, C18, O7, C6, C16, C15